Binding of pairs of molecules (calculated, gas phase, best geometry found, against the relaxed molecules far apart, from a machine-learned potential, ±0.004 eV)

pair: interaction energy (eV)
- CC(N)N with CCl (chloromethane): -0.152